## Electron affinities of radicals, computed (isolated molecules, 298.15 K, ±2 kJ/mol)

radical: anion, electron affinity (kJ/mol)
N#C[CH]CC=CC(F)(F)F: N#C[CH-]CC=CC(F)(F)F, 186.2
CC(=O)OCC(O)(O)[CH]C#N: CC(=O)OCC(O)(O)[CH-]C#N, 206.5
CCC([CH]C(=O)Oc1ccccc1)C12CCCCC1CC2: CCC([CH-]C(=O)Oc1ccccc1)C12CCCCC1CC2, 207.5
O=C[CH]CC(=O)Cl: O=C[CH-]CC(=O)Cl, 230.1
[CH2]C(=O)OCC(O)(O)CC#N: [CH2-]C(=O)OCC(O)(O)CC#N, 266.8
O=CC[CH]C(=O)Cl: O=CC[CH-]C(=O)Cl, 275.1
CN(C)c1nc(C([NH])=O)cs1: CN(C)c1nc(C([NH-])=O)cs1, 277.7
[O]C(O)C[N+](=O)[O-]: O=[N+]([O-])CC([O-])O, 313.3
CC(=O)OCC([O])(O)CC#N: CC(=O)OCC([O-])(O)CC#N, 331.3